Computed bond dissociation enthalpies (gas phase, 298.15 K, from a machine-learned potential, ±0.5 kcal/mol)

**CCc1cc(NC(C)=O)cc([N+](=O)[O-])n1**

bond: radicals formed | bond dissociation enthalpy (kcal/mol)
- C-N: CCc1cc(NC(C)=O)c[c]n1 + O=[N+][O-] | 67.3
- C-C: [CH3] + [CH2]c1cc(NC(C)=O)cc([N+](=O)[O-])n1 | 79.9
- C-H: C[CH]c1cc(NC(C)=O)cc([N+](=O)[O-])n1 + [H] | 87.7
- C-N: CCc1cc([NH])cc([N+](=O)[O-])n1 + C[C]=O | 88.3
- C-C: CCc1cc(N[C]=O)cc([N+](=O)[O-])n1 + [CH3] | 89.4
- C-H: [CH2]C(=O)Nc1cc(CC)nc([N+](=O)[O-])c1 + [H] | 98.1
- C-C: [CH2]C + CC(=O)Nc1c[c]nc([N+](=O)[O-])c1 | 101.6
- C-H: [CH2]Cc1cc(NC(C)=O)cc([N+](=O)[O-])n1 + [H] | 102.1
- N-H: CCc1cc([N]C(C)=O)cc([N+](=O)[O-])n1 + [H] | 102.7
- C-N: CCc1c[c]cc([N+](=O)[O-])n1 + CC([NH])=O | 111.8
- C-H: CCc1[c]c(NC(C)=O)cc([N+](=O)[O-])n1 + [H] | 114.1
- C-H: CCc1cc(NC(C)=O)[c]c([N+](=O)[O-])n1 + [H] | 115.6

**CCc1cc(O)nc(CC)c1**

- C-C: [CH2]c1cc(CC)cc(O)n1 + [CH3] | 78.5
- C-C: [CH3] + [CH2]c1cc(O)nc(CC)c1 | 79.1
- C-H: C[CH]c1cc(CC)cc(O)n1 + [H] | 87.4
- C-H: C[CH]c1cc(O)nc(CC)c1 + [H] | 88.3
- O-H: CCc1cc([O])nc(CC)c1 + [H] | 95.9
- C-C: CCc1c[c]nc(O)c1 + [CH2]C | 100.2
- C-H: [CH2]Cc1cc(CC)cc(O)n1 + [H] | 101.9
- C-H: [CH2]Cc1cc(O)nc(CC)c1 + [H] | 101.9
- C-C: [CH2]C + CCc1c[c]cc(O)n1 | 102.8
- C-H: CCc1[c]c(CC)nc(O)c1 + [H] | 114.2
- C-O: CCc1c[c]nc(CC)c1 + [OH] | 114.8
- C-H: CCc1[c]c(O)nc(CC)c1 + [H] | 115.1

**CCc1cc(O)nc(SC)c1**

- C-S: CCc1cc(O)nc([S])c1 + [CH3] | 72.1
- C-C: [CH3] + [CH2]c1cc(O)nc(SC)c1 | 79.5
- C-S: CCc1c[c]nc(O)c1 + C[S] | 85.1
- C-H: C[CH]c1cc(O)nc(SC)c1 + [H] | 88.6
- O-H: CCc1cc([O])nc(SC)c1 + [H] | 92.7
- C-H: [CH2]Sc1cc(CC)cc(O)n1 + [H] | 94.5
- C-H: [CH2]Cc1cc(O)nc(SC)c1 + [H] | 101.9
- C-C: [CH2]C + CSc1c[c]cc(O)n1 | 103.0
- C-O: CCc1c[c]nc(SC)c1 + [OH] | 114.8
- C-H: CCc1[c]c(SC)nc(O)c1 + [H] | 115.1
- C-H: CCc1[c]c(O)nc(SC)c1 + [H] | 115.7

**CCc1cc([N+](=O)[O-])cc(C=O)n1**

- C-N: CCc1c[c]cc(C=O)n1 + O=[N+][O-] | 69.6
- C-C: [CH3] + [CH2]c1cc([N+](=O)[O-])cc(C=O)n1 | 79.5
- C-H: C[CH]c1cc([N+](=O)[O-])cc(C=O)n1 + [H] | 87.4
- C-C: CCc1cc([N+](=O)[O-])c[c]n1 + [CH]=O | 93.3
- C-H: CCc1cc([N+](=O)[O-])cc([C]=O)n1 + [H] | 93.7
- C-C: [CH2]C + O=Cc1cc([N+](=O)[O-])c[c]n1 | 101.6
- C-H: [CH2]Cc1cc([N+](=O)[O-])cc(C=O)n1 + [H] | 102.2
- C-H: CCc1[c]c([N+](=O)[O-])cc(C=O)n1 + [H] | 116.1
- C-H: CCc1cc([N+](=O)[O-])[c]c(C=O)n1 + [H] | 118.5